## Bond dissociation enthalpies of CC(CCC#N)Cc1ccccc1, calculated (isolated molecules, 298.15 K, machine-learned potential, ±2 kJ/mol)

bond,radicals formed,bond dissociation enthalpy (kJ/mol)
C-C,[CH2]CC(C)Cc1ccccc1 + [C]#N,507.5
C-H,CC(CCC#N)Cc1cc[c]cc1 + [H],472.5
C-H,CC(CCC#N)Cc1c[c]ccc1 + [H],470.7
C-H,CC(CCC#N)Cc1[c]cccc1 + [H],470.5
C-C,[CH2]C(C)CCC#N + [c]1ccccc1,431.7
C-H,[CH2]C(CCC#N)Cc1ccccc1 + [H],425.0
C-H,CC([CH]CC#N)Cc1ccccc1 + [H],416.9
C-H,C[C](CCC#N)Cc1ccccc1 + [H],403.2
C-H,CC(C[CH]C#N)Cc1ccccc1 + [H],384.7
C-C,C[CH]Cc1ccccc1 + [CH2]CC#N,377.0
C-C,[CH3] + N#CCC[CH]Cc1ccccc1,372.8
C-H,CC([CH]c1ccccc1)CCC#N + [H],369.3
C-C,[CH2]C(C)Cc1ccccc1 + [CH2]C#N,350.0
C-C,C[CH]CCC#N + [CH2]c1ccccc1,320.4